# Electron affinities of radicals (computed, isolated molecules, 298.15 K, machine-learned potential, ±0.5 kcal/mol)

| radical | anion | electron affinity (kcal/mol) |
| --- | --- | --- |
| COC(=O)CNC(=O)[CH]C(C)(C)C | COC(=O)CNC(=O)[CH-]C(C)(C)C | 38.1 |
| COC(=O)[CH]NC(=O)CC(C)(C)C | COC(=O)[CH-]NC(=O)CC(C)(C)C | 38.5 |
| C=CCNC(=O)[C](N)C(=O)O | C=CCNC(=O)[C-](N)C(=O)O | 48.4 |
| [CH2]S(=O)C(=CC=C)C(=O)c1ccc(N)cc1 | C=CC=C(C(=O)c1ccc(N)cc1)S([CH2-])=O | 50.1 |
| [CH2]C(=O)c1ccccc1C(C)=O | [CH2-]C(=O)c1ccccc1C(C)=O | 55.7 |
| [CH2]C(=O)Nc1nc(C(N)=O)cs1 | [CH2-]C(=O)Nc1nc(C(N)=O)cs1 | 58.1 |
| C=CC=C(C(=O)c1ccc([NH])cc1)S(C)=O | C=CC=C(C(=O)c1ccc([NH-])cc1)S(C)=O | 65.0 |
| COC(=O)C[N]C(=O)CC(C)(C)C | COC(=O)C[N-]C(=O)CC(C)(C)C | 70.4 |
| CC(=O)Nc1nc(C([NH])=O)cs1 | CC(=O)Nc1nc(C([NH-])=O)cs1 | 70.9 |
| CC(=O)[N]c1nc(C(N)=O)cs1 | CC(=O)[N-]c1nc(C(N)=O)cs1 | 77.5 |
| N#C[CH]S(=O)(=O)NC[N+](=O)[O-] | N#C[CH-]S(=O)(=O)NC[N+](=O)[O-] | 81.0 |
| C=CC[N]C(=O)C(N)C(=O)O | C=CC[N-]C(=O)C(N)C(=O)O | 90.3 |
| C=CCNC(=O)C(N)C([O])=O | C=CCNC(=O)C(N)C(=O)[O-] | 97.4 |
| N#CCS(=O)(=O)[N]C[N+](=O)[O-] | N#CCS(=O)(=O)[N-]C[N+](=O)[O-] | 104.8 |